**Computed bond lengths and angles (gas phase, atoms numbered as in the SMILES, hydrogens last)**

C=C(C)/C=N/CNC(C)=O:

bond	length (Å)
C1=C2	1.339
C2-C3	1.496
C2-C4	1.465
C4=N5	1.275
N5-C6	1.455
C6-N7	1.442
N7-C8	1.365
C8-C9	1.508
C8=O10	1.218

angle	value (degrees)
C1-C2-C3	123.7
C1-C2-C4	118.3
C3-C2-C4	118.0
C2-C4-N5	121.6
C4-N5-C6	115.5
N5-C6-N7	110.5
C6-N7-C8	119.9
N7-C8-C9	115.7
N7-C8-O10	122.1
C9-C8-O10	122.1

C=C(C)/C=N\CO:

bond	length (Å)
C1=C2	1.337
C2-C3	1.501
C2-C4	1.481
C4=N5	1.274
N5-C6	1.443
C6-O7	1.405

angle	value (degrees)
C1-C2-C3	122.6
C1-C2-C4	122.5
C3-C2-C4	114.9
C2-C4-N5	129.9
C4-N5-C6	121.8
N5-C6-O7	109.1